## Effects of one substituent, computed (gas phase, 298.15 K, machine-learned potential, ±0.5 kcal/mol)

### Bond dissociation enthalpy

substituent: molecule; product; bond dissociation enthalpy (kcal/mol)
- H: CC(=O)CCc1ccccc1; CC(=O)CCc1[c]cccc1 + [H]; 112.2
- dimethylphosphino: CC(=O)CCc1cccc(P(C)C)c1; CC(=O)CCc1[c]ccc(P(C)C)c1 + [H]; 112.4
- formyl: CC(=O)CCc1cccc(C=O)c1; CC(=O)CCc1[c]ccc(C=O)c1 + [H]; 112.6
- cyano: CC(=O)CCc1cccc(C#N)c1; CC(=O)CCc1[c]ccc(C#N)c1 + [H]; 113.0
- chloro: CC(=O)CCc1cccc(Cl)c1; CC(=O)CCc1[c]ccc(Cl)c1 + [H]; 113.1
- methoxy: COc1cccc(CCC(C)=O)c1; COc1cc[c]c(CCC(C)=O)c1 + [H]; 113.3
- carboxy: CC(=O)CCc1cccc(C(=O)O)c1; CC(=O)CCc1[c]ccc(C(=O)O)c1 + [H]; 113.4
- methylsulfonyl: CC(=O)CCc1cccc(S(C)(=O)=O)c1; CC(=O)CCc1[c]ccc(S(C)(=O)=O)c1 + [H]; 113.7
- acetoxy: CC(=O)CCc1cccc(OC(C)=O)c1; CC(=O)CCc1[c]ccc(OC(C)=O)c1 + [H]; 113.7

- H: CSCNC(=O)CN; CSCNC(=O)C[NH] + [H]; 99.8
- amino: CSCNC(=O)C(N)N; CSCNC(=O)C([NH])N + [H]; 100.5
- methyl: CSCNC(=O)C(C)N; CSCNC(=O)C(C)[NH] + [H]; 100.7
- dimethylamino: CSCNC(=O)C(N)N(C)C; CSCNC(=O)C([NH])N(C)C + [H]; 101.1
- cyclopropyl: CSCNC(=O)C(N)C1CC1; CSCNC(=O)C([NH])C1CC1 + [H]; 101.2
- phenyl: CSCNC(=O)C(N)c1ccccc1; CSCNC(=O)C([NH])c1ccccc1 + [H]; 101.2
- carboxy: CSCNC(=O)C(N)C(=O)O; CSCNC(=O)C([NH])C(=O)O + [H]; 101.5
- fluoro: CSCNC(=O)C(N)F; CSCNC(=O)C([NH])F + [H]; 101.8
- methoxycarbonyl: COC(=O)C(N)C(=O)NCSC; COC(=O)C([NH])C(=O)NCSC + [H]; 102.3
- cyano: CSCNC(=O)C(N)C#N; CSCNC(=O)C([NH])C#N + [H]; 102.6
- nitro: CSCNC(=O)C(N)[N+](=O)[O-]; CSCNC(=O)C([NH])[N+](=O)[O-] + [H]; 103.8
- bromo: CSCNC(=O)C(N)Br; CSCNC(=O)C([NH])Br + [H]; 104.1

### Oxime formation with NO

substituent: molecule; product; reaction enthalpy (kcal/mol)
- methylsulfonyl: CS(=O)(=O)CC(=O)C(O)CCl; CS(=O)(=O)CC(=NO)C(O)CCl + O; -12.4
- aminomethyl: NCCC(=O)C(O)CCl; NCCC(=NO)C(O)CCl + O; -11.0
- methylthio: CSCC(=O)C(O)CCl; CSCC(=NO)C(O)CCl + O; -10.5
- methoxymethyl: COCCC(=O)C(O)CCl; COCCC(=NO)C(O)CCl + O; -10.4
- chloromethyl: O=C(CCCl)C(O)CCl; ON=C(CCCl)C(O)CCl + O; -10.2
- H: CC(=O)C(O)CCl; CC(=NO)C(O)CCl + O; -9.7
- hydroxy: O=C(CO)C(O)CCl; OCC(=NO)C(O)CCl + O; -9.0
- dimethylphosphino: CP(C)CC(=O)C(O)CCl; CP(C)CC(=NO)C(O)CCl + O; -8.9